**Tautomeric equilibria (computed, gas phase, 298.15 K, ±0.2 to 0.9 kcal/mol)**

tautomer A: tautomer B | ΔH (A to B) (kcal/mol) | ΔG (A to B) (kcal/mol)
CC(=O)NCOC(=O)C(O)C(C)C: CC(=O)NCOC(O)C(O)=C(C)C | 24.3 | 25.6
CC(=O)NCOC(=O)C(O)C(C)C: CC(=O)NCOC(O)=C(O)C(C)C | 28.8 | 28.8
CC(=O)NCOC(=O)C(O)C(C)C: CC(O)=NCOC(=O)C(O)C(C)C | 16.1 | 15.7
CC(=O)NCOC(=O)C(O)C(C)C: C=C(O)NCOC(O)=C(O)C(C)C | 50.3 | 50.8
O=NCCCl: ON=CCCl | -15.0 | -14.9
NC(=O)CNCCc1ccccc1: NC(O)=CNCCc1ccccc1 | 22.6 | 22.3
NC(=O)CNCCc1ccccc1: N=C(O)CNCCc1ccccc1 | 13.5 | 13.8
O=C(Oc1ccccc1)C1CCCC2NCCC2CC1: OC(Oc1ccccc1)=C1CCCC2NCCC2CC1 | 18.0 | 18.3
NC(=O)c1ccncc1[N+](=O)[O-]: N=C(O)c1ccncc1[N+](=O)[O-] | 13.2 | 13.4
O=C(O)CC1NC(=O)NC1=O: O=C1NC(O)=NC1C=C(O)O | 38.2 | 38.4
O=C(O)CC1NC(=O)NC1=O: O=C(O)CC1NC(=O)N=C1O | 16.5 | 16.7
O=C(O)CC1NC(=O)NC1=O: O=c1[nH]c(O)c(C=C(O)O)[nH]1 | 43.4 | 42.7
O=C(O)CC1NC(=O)NC1=O: O=C(O)Cc1[nH]c(=O)[nH]c1O | 20.9 | 20.1